**Reaction energies (calculated, isolated molecules, 298.15 K, machine-learned potential, ±0.03 eV)**

reaction	type	ΔH (eV)	Gibbs energy of reaction (eV)
C=CC(OC=N)B(O)O + methane, C = propene, C=CC + N=COCB(O)O	exchange of groups with methane	0.140	0.043
C=CC(OC=N)B(O)O + water, O = CC(O)C(OC=N)B(O)O	addition of water to the C=C bond	-0.658	-0.111